## Enthalpies of homolysis of FC(F)C1CCCNC1 (calculated, isolated molecules, 298.15 K, ±2 kJ/mol)

bond	radicals formed	enthalpy of homolysis (kJ/mol)
C-H	FC(F)C1CC[CH]NC1 + hydrogen atom, [H]	385.2
C-H	FC(F)C1[CH]NCCC1 + hydrogen atom, [H]	385.6
N-H	FC(F)C1CCC[N]C1 + hydrogen atom, [H]	400.7
C-C	F[CH]F + [CH]1CCCNC1	402.0
C-H	FC(F)C1[CH]CCNC1 + hydrogen atom, [H]	415.4
C-H	FC(F)C1C[CH]CNC1 + hydrogen atom, [H]	417.7
C-H	FC(F)[C]1CCCNC1 + hydrogen atom, [H]	418.4
C-H	F[C](F)C1CCCNC1 + hydrogen atom, [H]	422.7
C-F	fluorine atom, [F] + F[CH]C1CCCNC1	507.4